Computed positions (Å) and forces (eV/Å, ±0.009), distorted molecules. Atoms in the order of the SMILES, hydrogens last

## CC[C@H]1CC[C@@H]1c1ccc(C(F)(F)F)cc1

Energy above the relaxed shape: 0.72 eV

atom x y z Fx Fy Fz
C1 -1.78 1.70 1.63 -0.01 0.01 -0.02
C2 -0.48 2.49 1.66 0.01 -0.02 0.02
C3 0.46 2.08 0.55 0.00 0.01 -0.01
C4 1.89 2.67 0.49 0.01 -0.02 0.02
C5 2.39 1.29 0.00 0.02 -0.01 0.05
C6 1.11 0.66 0.61 0.00 0.01 -0.02
C7 0.45 -0.50 -0.07 0.00 0.03 -0.02
C8 0.21 -1.68 0.62 -0.02 -0.03 0.02
C9 -0.40 -2.77 0.00 0.07 0.13 -0.02
C10 -0.78 -2.67 -1.33 0.45 -0.10 0.59
C11 -1.40 -3.85 -2.02 5.33 -1.73 6.03
F12 -2.07 -4.63 -1.18 -0.04 -0.67 0.98
F13 -0.46 -4.62 -2.60 0.99 -0.68 0.09
F14 -2.14 -3.52 -2.87 -6.77 3.06 -7.69
C15 -0.55 -1.49 -2.04 -0.01 -0.03 0.08
C16 0.06 -0.42 -1.41 -0.02 -0.03 0.01
H17 -1.59 0.63 1.74 0.00 0.00 0.00
H18 -2.45 2.01 2.44 0.00 0.00 0.01
H19 -2.30 1.85 0.69 0.00 -0.01 0.01
H20 -0.68 3.56 1.58 -0.01 0.00 0.00
H21 0.03 2.34 2.62 0.00 0.01 -0.02
H22 -0.02 2.21 -0.42 0.00 0.00 0.00
H23 2.26 2.88 1.50 -0.01 0.00 -0.01
H24 2.06 3.53 -0.14 0.00 0.01 -0.01
H25 3.34 0.92 0.36 -0.01 0.01 -0.01
H26 2.36 1.23 -1.09 0.00 0.00 -0.02
H27 1.30 0.41 1.65 0.00 0.00 0.00
H28 0.50 -1.76 1.66 0.00 0.01 0.01
H29 -0.59 -3.68 0.55 -0.01 -0.01 -0.01
H30 -0.85 -1.42 -3.08 0.01 0.03 -0.06
H31 0.24 0.49 -1.97 0.01 0.02 -0.01

## CC(=O)NC[SiH2]OC(C)=O

Energy above the relaxed shape: 6.52 eV

atom x y z Fx Fy Fz
C1 -3.09 0.90 1.39 2.31 2.74 -4.49
C2 -2.57 0.85 -0.02 4.32 -1.49 -3.93
O3 -3.00 1.04 -1.15 -3.61 1.17 0.64
N4 -1.21 0.44 -0.22 1.26 -1.29 5.71
C5 -0.56 0.27 -1.56 0.16 -2.22 3.77
Si6 1.21 0.69 -1.34 0.59 1.37 -3.07
O7 2.12 -0.61 -0.69 -0.42 6.15 -15.42
C8 2.13 -0.95 0.38 -11.44 3.70 14.66
C9 2.94 -1.81 0.76 11.95 -12.95 7.84
O10 1.27 -0.57 1.31 1.40 0.40 -2.96
H11 -2.37 0.49 1.91 2.92 -1.34 3.07
H12 -3.31 1.90 1.53 -0.40 2.09 1.06
H13 -3.89 0.36 1.37 -5.11 -3.24 0.27
H14 -0.67 0.20 0.71 -0.87 0.37 -2.76
H15 -1.25 0.88 -2.01 -0.87 1.58 -2.73
H16 -0.60 -0.80 -1.93 -0.38 1.11 0.29
H17 1.74 0.61 -2.90 -0.32 0.22 2.17
H18 1.46 2.10 -0.75 0.03 -1.46 -0.16
H19 3.05 -2.76 0.20 -0.28 0.90 -0.48
H20 4.00 -1.42 0.77 -0.88 -0.23 -0.18
H21 2.89 -2.39 1.94 -0.36 2.43 -3.32

## C=Cc1cccc(O)c1

Energy above the relaxed shape: 2.69 eV

atom x y z Fx Fy Fz
C1 1.33 -0.34 2.61 -4.80 -5.30 3.40
C2 1.40 0.27 1.53 1.15 4.82 -8.72
C3 0.51 0.29 0.23 -1.01 -1.82 3.29
C4 0.64 1.16 -0.78 5.02 2.53 1.91
C5 -0.06 1.23 -1.92 -4.89 -6.67 3.57
C6 -1.12 0.32 -2.03 -0.20 -2.29 2.69
C7 -1.38 -0.75 -0.85 2.58 7.00 -5.74
O8 -2.34 -1.54 -1.05 -2.97 -2.75 -0.29
C9 -0.59 -0.61 0.19 1.96 -1.70 3.34
H10 0.45 -1.09 2.79 1.71 1.51 -0.14
H11 2.03 -0.27 3.33 2.10 0.23 2.29
H12 2.29 0.93 1.32 -0.86 -0.52 0.52
H13 1.52 1.85 -0.67 -0.86 -0.49 -0.14
H14 0.04 1.82 -2.64 1.38 5.15 -5.59
H15 -1.80 0.29 -2.88 0.13 -0.05 0.07
H16 -2.38 -2.08 -0.27 -0.55 -0.71 0.28
H17 -0.69 -1.39 1.01 0.10 1.06 -0.74

## C=CCCC(=O)O[C@H](Cl)C=C

Energy above the relaxed shape: 7.77 eV

atom x y z Fx Fy Fz
C1 1.80 -3.63 0.65 -3.91 -2.03 -14.64
C2 0.81 -2.86 0.45 -5.91 4.74 0.66
C3 -0.09 -2.51 -0.87 5.27 -1.69 3.50
C4 -0.02 -1.16 -1.28 2.55 5.52 -1.01
C5 -0.90 -0.07 -0.45 9.48 -0.62 -3.47
O6 -1.55 -0.33 0.42 -7.32 -3.20 5.82
O7 -0.26 1.12 -0.41 -1.39 2.53 -2.17
C8 -1.10 2.13 0.20 2.21 0.98 1.46
Cl9 -2.73 2.47 -0.62 1.57 -0.53 0.50
C10 -0.10 3.54 0.21 -4.40 -8.15 -14.34
C11 -0.01 3.90 1.32 4.87 9.04 15.09
H12 2.24 -4.04 -0.45 -0.98 0.52 3.26
H13 2.35 -3.64 1.33 7.93 -0.65 10.67
H14 0.34 -2.24 1.36 1.13 -1.30 -1.65
H15 -1.00 -2.79 -0.64 -4.95 -1.35 1.29
H16 0.24 -3.15 -1.60 0.87 -1.31 -1.87
H17 1.24 -0.82 -1.55 -4.00 -0.52 1.21
H18 -0.51 -0.98 -2.19 -0.33 -0.40 -2.09
H19 -1.28 1.71 1.29 -0.14 1.50 -2.30
H20 0.22 3.84 -0.86 -0.39 -0.23 2.36
H21 -0.32 3.56 2.35 -0.09 -0.11 -1.79
H22 0.74 4.94 1.52 -2.07 -2.76 -0.48